## Heats of reaction, calculated (gas phase, 298.15 K, from a machine-learned potential, ±0.9 kcal/mol)

reaction	reaction enthalpy (kcal/mol)	ΔG (kcal/mol)
CN(C)c1cc2cccc(CN)c2[nH]1 + ClCl (chlorine) = CN(CCl)c1cc2cccc(CN)c2[nH]1 + Cl (hydrogen chloride)	-32.8	-32.0
CN(C)c1cc2cccc(CN)c2[nH]1 + O[N+](=O)[O-] (nitric acid) = CN(C)c1cc2c([N+](=O)[O-])ccc(CN)c2[nH]1 + O (water)	-33.5	-32.1